Enthalpies of isomers, calculated (isolated molecules, 298.15 K):

C6H11NO4 (±0.5 kcal/mol)

isomer: ΔH relative to the lowest isomer listed (kcal/mol)
- NCC(=O)C[C@H](O)CC(=O)O: 0.0
- NC(=O)CC(=O)C[C@H](O)CO: 1.1
- CC(=O)NC[C@H](O)[C@H](O)C=O: 6.5

C10H12O2S (±0.2 kcal/mol)

- C=C[C@H](CC(=O)O)S/C=C\C#CC: 0.0
- C=C[C@H](CC(=O)O)S/C=C/C#CC: 0.3

C6H9N3O (±0.2 kcal/mol)

- CC(=O)N[N@]1C[C@H]1CC#N: 0.0
- CC(=O)N[N@]1C[C@@H]1CC#N: 2.3